Calculated reaction thermochemistry (gas phase, 298.15 K, machine-learned potential, ±0.7 kcal/mol)

reaction: reaction enthalpy (kcal/mol) | ΔG (kcal/mol)
CS(=O)(=O)c1coc(C2CC2)n1 + nitric acid (O[N+](=O)[O-]) -> CS(=O)(=O)c1nc(C2CC2)oc1[N+](=O)[O-] + water (O): -16.2 | -14.4
CS(=O)(=O)c1coc(CO)n1 + methane (C) -> methanol (CO) + Cc1nc(S(C)(=O)=O)co1: 2.5 | 0.4
CS(=O)(=O)c1coc(N)n1 + chlorine (ClCl) -> CS(=O)(=O)c1nc(N)oc1Cl + hydrogen chloride (Cl): -23.0 | -22.3
CS(=O)(=O)c1coc(S(C)(=O)=O)n1 + chlorine (ClCl) -> CS(=O)(=O)c1nc(S(C)(=O)=O)c(Cl)o1 + hydrogen chloride (Cl): -22.7 | -22.1
CS(=O)(=O)c1coc(S)n1 + chlorine (ClCl) -> O=S(=O)(CCl)c1coc(S)n1 + hydrogen chloride (Cl): -22.9 | -22.2
CS(=O)(=O)c1nc(C#N)co1 + water (O) -> CS(=O)(=O)c1nc(C(N)=O)co1: -24.1 | -12.8
CS(=O)(=O)c1nc(C(=O)O)co1 + nitric acid (O[N+](=O)[O-]) -> CS(=O)(=O)c1nc(C(=O)O)c([N+](=O)[O-])o1 + water (O): -13.8 | -11.9
CS(=O)(=O)c1nc(C(N)=O)co1 + nitric acid (O[N+](=O)[O-]) -> CS(=O)(=O)c1nc(C(N)=O)c([N+](=O)[O-])o1 + water (O): -14.0 | -12.2
CS(=O)(=O)c1nc(C2CC2)co1 + hydrogen ([H][H]) -> CCCc1coc(S(C)(=O)=O)n1: -35.5 | -27.7
CS(=O)(=O)c1nc(CN)co1 + nitric acid (O[N+](=O)[O-]) -> CS(=O)(=O)c1nc(CN)c([N+](=O)[O-])o1 + water (O): -20.2 | -18.9
CS(=O)(=O)c1nc(CO)co1 -> CS(=O)(=O)c1nc(C=O)co1 + hydrogen ([H][H]): 17.4 | 9.0